**Deprotonation enthalpies, calculated (gas phase, 298.15 K, machine-learned potential, ±2 kJ/mol)**

COOCCCC(N)=O:

ion formed,atom,deprotonation enthalpy (kJ/mol)
COOCCCC([NH-])=O,N,1496.5
COOCC[CH-]C(N)=O,C,1551.2

COP(=O)(OC)OCCCCO:

ion formed,atom,deprotonation enthalpy (kJ/mol)
COP(=O)(OC)OCCCC[O-],O,1551.5